# Computed conformers (isolated molecules, atoms numbered as in the SMILES, hydrogens last, machine-learned potential, ±0.4 kJ/mol)

## CC(C)CC(=O)/C=C(/O)[N+](=O)[O-]

conformer	shape	energy above the lowest (kJ/mol)
1	C1-C2-C4-C5 169°; C2-C4-C5-O6 -15°; C4-C5-C7-C8 -84°; C7-C8-O9-H23 178°; C7-C8-N10-O11 0°; hydrogen bond O9-H···O12 1.92 Å	0.0
2	C1-C2-C4-C5 72°; C2-C4-C5-O6 0°; C4-C5-C7-C8 -88°; C7-C8-O9-H23 178°; C7-C8-N10-O11 -179°; hydrogen bond O9-H···O11 1.92 Å	2.5
3	C1-C2-C4-C5 -175°; C2-C4-C5-O6 -102°; C4-C5-C7-C8 83°; C7-C8-O9-H23 -178°; C7-C8-N10-O11 180°; hydrogen bond O9-H···O11 1.92 Å	4.0
4	C1-C2-C4-C5 -176°; C2-C4-C5-O6 65°; C4-C5-C7-C8 -70°; C7-C8-O9-H23 179°; C7-C8-N10-O11 -2°; hydrogen bond O9-H···O12 1.92 Å	4.4
5	C1-C2-C4-C5 -69°; C2-C4-C5-O6 77°; C4-C5-C7-C8 -76°; C7-C8-O9-H23 178°; C7-C8-N10-O11 179°; hydrogen bond O9-H···O11 1.92 Å	7.7

## NNCN(c1ccc2ocnc2c1)C(F)F

conformer	shape	energy above the lowest (kJ/mol)
1	H17-N1-N2-C3 -85°; N1-N2-C3-N4 -56°; N2-C3-N4-C5 -52°; C3-N4-C5-C6 138°; C3-N4-C14-F15 -73°	0.0
2	H17-N1-N2-C3 -36°; N1-N2-C3-N4 52°; N2-C3-N4-C5 -127°; C3-N4-C5-C6 -124°; C3-N4-C14-F15 64°	1.0
3	H17-N1-N2-C3 -90°; N1-N2-C3-N4 -54°; N2-C3-N4-C5 -70°; C3-N4-C5-C6 110°; C3-N4-C14-F15 -167°	1.5
4	H17-N1-N2-C3 -89°; N1-N2-C3-N4 -53°; N2-C3-N4-C5 -72°; C3-N4-C5-C6 -72°; C3-N4-C14-F15 -166°	1.9

## CC(=O)CC(=O)CO

conformer	shape	energy above the lowest (kJ/mol)
1	C1-C2-C4-C5 -115°; C2-C4-C5-O6 104°; C4-C5-C7-O8 -9°; C5-C7-O8-H16 65°; hydrogen bond O8-H···O3 1.95 Å	0.0
2	C1-C2-C4-C5 86°; C2-C4-C5-O6 -82°; C4-C5-C7-O8 -176°; C5-C7-O8-H16 -2°; hydrogen bond O8-H···O6 2.06 Å	0.2

## CS[C@@H]1CCC[C@H](SC)c2cnncc21

conformer	shape	energy above the lowest (kJ/mol)
1	C1-S2-C3-C4 -168°; C6-C7-S8-C9 84°	0.0
2	C1-S2-C3-C4 -170°; C6-C7-S8-C9 170°	0.1
3	C1-S2-C3-C4 -74°; C6-C7-S8-C9 170°	5.5
4	C1-S2-C3-C4 -66°; C6-C7-S8-C9 66°	6.1

## Cc1cccc(C#C[C@H]2OCCc3ccccc32)c1O

conformer	shape	energy above the lowest (kJ/mol)
1	C6-C19-O20-H36 0°	0.0
2	C6-C19-O20-H36 1°	1.7
3	C6-C19-O20-H36 3°	4.4
4	C6-C19-O20-H36 -1°	4.6
5	C6-C19-O20-H36 -1°	5.6

## O=C/C=C/C=C/C=C/c1ccc(Cl)cc1

conformer	shape	energy above the lowest (kJ/mol)
1	O1-C2-C3-C4 -180°; C3-C4-C5-C6 180°; C5-C6-C7-C8 -180°; C7-C8-C9-C10 -180°	0.0
2	O1-C2-C3-C4 0°; C3-C4-C5-C6 180°; C5-C6-C7-C8 179°; C7-C8-C9-C10 -2°	7.2
3	O1-C2-C3-C4 180°; C3-C4-C5-C6 180°; C5-C6-C7-C8 23°; C7-C8-C9-C10 -170°	13.9
4	O1-C2-C3-C4 180°; C3-C4-C5-C6 179°; C5-C6-C7-C8 11°; C7-C8-C9-C10 0°	14.3